Proton affinities of COB(O)c1nnns1, computed (isolated molecules, 298.15 K, ±2 kJ/mol)

ion formed: atom | proton affinity (kJ/mol)
COB(O)c1[nH+]nns1: N | 863
COB(O)c1n[nH+]ns1: N | 843
COB(O)c1nn[nH+]s1: N | 813
C[OH+]B(O)c1nnns1: O | 725